Tautomeric equilibria, computed (gas phase, 298.15 K, from a machine-learned potential, ±0.03 eV):

{"tautomer_a": "CC(=O)NCC=Cc1cccc(C2CC2)c1", "tautomer_b": "C=C(O)NCC=Cc1cccc(C2CC2)c1", "delta_h_a_to_b_ev": 1.111, "delta_g_a_to_b_ev": 1.144, "b_at_equilibrium": "<1"}
{"tautomer_a": "CC(=O)NCC=Cc1cccc(C2CC2)c1", "tautomer_b": "CC(O)=NCC=Cc1cccc(C2CC2)c1", "delta_h_a_to_b_ev": 0.581, "delta_g_a_to_b_ev": 0.594, "b_at_equilibrium": "<1"}